Distorted molecules: calculated positions (pm) and forces (nN, ±0.014); atoms in the order of the SMILES, hydrogens last

CC(=O)NC(=O)NP(C)C

Energy above the relaxed shape: 44 zJ

{"atoms": ["C", "C", "O", "N", "C", "O", "N", "P", "C", "C", "H", "H", "H", "H", "H", "H", "H", "H", "H", "H", "H"],
 "positions": [[-180.8, -319.9, -135.6], [-87.7, -201.7, -120.3], [1.4, -180.7, -198.4], [-111.2, -125.4, -12.3], [-43.6, -13.1, 39.0], [-84.5, 44.5, 141.2], [60.1, 30.3, -33.9], [170.4, 163.0, -7.6], [43.9, 299.5, 9.7], [211.9, 137.9, 165.6], [-128.2, -410.3, -105.5], [-269.9, -312.6, -76.7], [-203.9, -327.4, -238.5], [-188.4, -148.8, 49.9], [80.4, -24.7, -121.6], [-30.8, 277.1, 83.9], [-5.6, 319.3, -83.0], [101.5, 388.7, 39.3], [273.3, 225.8, 200.7], [273.8, 51.2, 171.8], [126.8, 126.3, 228.6]],
 "forces": [[1.236, 0.156, 0.981], [-0.878, -1.582, -0.139], [1.446, 0.304, -1.43], [-1.676, 1.093, 3.465], [-0.522, 2.691, 1.633], [0.415, -2.261, -2.021], [2.076, -1.433, -3.17], [-2.295, 0.731, -0.388], [2.129, 0.106, 0.685], [1.635, 2.238, 0.528], [0.145, 0.066, -0.052], [-0.799, 0.215, 0.43], [-0.535, -0.299, -1.643], [0.536, -0.051, -0.719], [-0.8, 0.834, 2.177], [-0.187, -0.27, 0.603], [-0.168, 0.129, -1.103], [-0.554, -0.28, -0.155], [-0.947, -1.326, -0.567], [0.804, -1.011, 0.222], [-1.059, -0.048, 0.661]]}

O=P(O)(O)Oc1cccc(Br)c1

Energy above the relaxed shape: 538 zJ

{"atoms": ["O", "P", "O", "O", "O", "C", "C", "C", "C", "C", "Br", "C", "H", "H", "H", "H", "H", "H"],
 "positions": [[-134.8, 136.4, -225.9], [5.5, 97.9, -220.1], [37.5, -49.2, -266.7], [103.2, 187.3, -304.9], [76.9, 102.8, -79.3], [30.2, 27.8, 28.2], [-101.4, 37.6, 71.1], [-140.2, -36.6, 182.2], [-49.8, -117.9, 249.5], [68.4, -146.2, 236.8], [205.3, -234.9, 293.1], [123.1, -52.5, 92.8], [-31.0, -83.5, -324.7], [62.9, 271.9, -325.8], [-170.8, 100.6, 17.7], [-242.4, -30.5, 216.8], [-80.0, -175.0, 336.0], [224.6, -57.8, 56.7]],
 "forces": [[0.007, -0.007, -0.025], [0.048, -0.032, 0.165], [-0.036, -0.035, -0.087], [0.018, 0.028, -0.049], [-0.175, 0.301, -0.316], [3.704, -2.195, 1.245], [-2.26, -0.849, 2.061], [-0.548, 2.413, -2.856], [-12.511, -1.484, 7.118], [13.619, 7.515, -15.344], [3.535, -3.785, 3.391], [-3.233, -1.687, 3.476], [0.025, 0.015, 0.03], [0.005, 0.001, -0.001], [-0.096, 0.005, 0.038], [0.174, -0.076, 0.036], [-2.501, 0.113, 0.879], [0.223, -0.242, 0.234]]}

C=CCCOC(=O)OCOC

Energy above the relaxed shape: 194 zJ

{"atoms": ["C", "C", "C", "C", "O", "C", "O", "O", "C", "O", "C", "H", "H", "H", "H", "H", "H", "H", "H", "H", "H", "H", "H"],
 "positions": [[9.7, 7.3, 448.6], [-24.2, -84.4, 360.8], [-61.8, -67.0, 221.4], [36.9, -113.3, 127.5], [-9.8, -101.0, -6.9], [-8.2, 18.3, -65.3], [30.7, 117.2, -19.8], [-74.6, 7.4, -185.8], [-57.8, 134.7, -262.4], [65.1, 135.1, -328.7], [73.7, 21.3, -433.8], [50.3, -16.3, 547.8], [-7.1, 109.1, 433.3], [-5.4, -190.5, 398.1], [-98.2, 38.2, 210.3], [-163.2, -117.7, 201.9], [63.8, -216.4, 140.3], [119.8, -49.0, 135.1], [-136.5, 115.6, -337.3], [-59.1, 225.2, -203.6], [80.4, -71.3, -385.6], [-8.0, 36.8, -505.4], [172.7, 49.5, -484.4]],
 "forces": [[0.462, -0.276, 2.4], [2.003, -4.816, 2.198], [-8.392, 1.745, 1.283], [1.02, 0.858, -2.654], [-0.68, -1.658, -1.436], [-3.805, -4.917, -2.513], [2.816, 5.323, 2.604], [1.84, 2.476, 1.351], [0.648, -3.714, -2.63], [-0.51, -2.93, -1.739], [2.602, 6.999, -0.003], [-0.563, -0.282, -0.836], [-0.093, 2.534, -0.867], [-0.511, 1.927, -1.287], [1.731, -0.698, -0.625], [2.296, 0.068, 0.424], [0.185, -0.638, 0.089], [2.436, 0.736, 0.357], [-0.164, 1.343, 0.772], [-0.728, -0.32, 0.518], [-0.373, -2.003, 0.912], [0.201, -0.647, 0.614], [-2.419, -1.114, 1.067]]}

C=C[C@@H](O/C=C/F)c1ccc(C(F)(F)F)cc1

Energy above the relaxed shape: 993 zJ

{"atoms": ["C", "C", "C", "O", "C", "C", "F", "C", "C", "C", "C", "C", "F", "F", "F", "C", "C", "H", "H", "H", "H", "H", "H", "H", "H", "H", "H"],
 "positions": [[-208.4, -294.1, 122.4], [-187.3, -195.2, 16.1], [-55.3, -149.5, -29.8], [-61.2, -195.7, -174.1], [62.0, -179.5, -229.9], [191.4, -164.8, -202.9], [297.1, -172.6, -273.3], [-13.1, -20.0, 16.5], [69.2, -2.6, 132.8], [78.1, 136.3, 166.8], [45.0, 246.5, 72.8], [71.7, 386.0, 120.5], [77.2, 466.2, 18.9], [-28.3, 431.5, 193.3], [185.8, 386.7, 185.4], [-18.7, 220.1, -37.2], [-57.7, 92.3, -75.1], [-118.0, -344.5, 159.5], [-292.1, -294.3, 150.6], [-276.3, -149.9, -13.5], [20.3, -234.0, 0.7], [36.6, -208.2, -346.5], [215.8, -130.5, -105.0], [86.3, -76.6, 179.2], [134.0, 151.1, 247.1], [-69.2, 301.4, -108.9], [-104.8, 73.2, -175.0]],
 "forces": [[21.687, 6.613, -12.992], [-0.398, -6.143, 8.441], [1.349, -10.218, -0.611], [2.585, 4.916, 3.063], [-1.749, -3.839, -11.891], [-4.738, 1.78, 7.677], [2.663, -0.697, -4.734], [-0.377, 5.508, -5.051], [-8.984, 19.651, -13.719], [-1.309, -1.957, -7.472], [3.353, -3.102, 9.537], [-1.237, -3.161, -1.391], [1.22, 2.413, -2.524], [-0.512, 0.407, 2.326], [1.003, 1.257, 1.504], [-7.14, 1.679, -9.623], [2.722, -4.274, 3.373], [-1.557, 0.144, 0.254], [-18.881, -1.696, 7.188], [-1.761, 1.758, -1.346], [-1.694, 2.679, 0.745], [1.852, 1.149, 4.2], [0.479, 0.093, 1.387], [4.689, -15.078, 10.868], [3.356, 2.327, 5.709], [2.867, -2.159, 2.874], [0.513, -0.053, 2.209]]}

CCCC(=O)Br

Energy above the relaxed shape: 44 zJ

{"atoms": ["C", "C", "C", "C", "O", "Br", "H", "H", "H", "H", "H", "H", "H"],
 "positions": [[131.0, 10.6, -124.1], [40.5, -59.4, -27.9], [-49.5, 42.6, 44.5], [-147.6, -14.7, 136.1], [-158.3, -134.6, 164.6], [-260.2, 110.7, 224.2], [79.5, 62.5, -201.6], [195.0, -63.8, -175.7], [198.9, 77.6, -73.7], [93.2, -111.5, 46.8], [-23.8, -127.2, -80.9], [7.6, 113.8, 100.8], [-105.7, 101.8, -32.8]],
 "forces": [[2.236, -1.772, -0.54], [-2.326, 2.0, 0.157], [-0.191, 0.697, -3.255], [-0.7, -7.005, 2.154], [0.374, 5.126, -1.402], [-0.564, 0.775, 0.29], [-0.874, 0.846, -0.673], [-0.469, 0.573, 0.428], [0.219, 0.629, 0.233], [1.275, -1.421, 1.172], [-0.316, -0.778, -0.157], [0.686, 0.843, 0.425], [0.651, -0.512, 1.17]]}

CCSCc1ccc(F)cc1

Energy above the relaxed shape: 850 zJ

{"atoms": ["C", "C", "S", "C", "C", "C", "C", "C", "F", "C", "C", "H", "H", "H", "H", "H", "H", "H", "H", "H", "H", "H"],
 "positions": [[-195.2, 57.1, 222.7], [-36.6, 94.0, 211.5], [-16.5, 223.9, 106.4], [-65.8, 170.9, -47.7], [28.1, 36.8, -73.7], [-35.4, -96.8, -116.8], [23.4, -199.4, -148.2], [160.6, -187.4, -156.0], [222.2, -290.1, -187.3], [232.2, -76.3, -170.6], [161.8, 38.0, -117.7], [-216.7, 10.2, 129.5], [-241.5, 127.7, 266.2], [-179.9, -37.6, 288.4], [4.1, 102.2, 309.5], [13.7, -8.9, 170.7], [-48.4, 241.4, -124.9], [-161.0, 141.5, -55.0], [-161.8, -102.1, -83.3], [-14.4, -299.0, -145.2], [333.1, -66.5, -172.1], [208.4, 131.1, -100.7]],
 "forces": [[11.989, -12.014, -1.281], [-3.428, -8.436, -1.291], [2.762, 7.365, 1.708], [7.459, -6.05, -1.183], [-1.99, -3.222, -6.533], [-15.127, 17.364, 9.608], [6.902, -10.975, -1.606], [-0.767, 3.024, -2.762], [4.852, -10.049, -1.634], [-5.596, 6.135, 4.753], [-2.424, 0.592, 1.087], [-1.758, 0.926, -1.23], [-6.307, 7.849, 4.048], [-1.74, 2.467, -0.775], [0.674, 1.48, 0.877], [-1.465, 3.793, 1.075], [0.853, 1.372, -0.539], [-5.983, -1.967, -0.159], [5.831, 0.188, -2.139], [-0.789, -0.636, -0.707], [4.418, -0.563, -1.083], [1.633, 1.36, -0.233]]}